**Conformers (computed, gas phase, atoms numbered as in the SMILES, hydrogens last, ±0.1 kcal/mol)**

**C=Cc1nnnc2cnccc12**

conformer: shape, energy above the lowest (kcal/mol)
1: C1-C2-C3-N4 0°, 0.00
2: C1-C2-C3-N4 -145°, 1.28

**CC[C@H]1C=C[C@@H](C(C)=O)C=C1**

1: C1-C2-C3-C4 -63°; C5-C6-C7-C8 62°, 0.00
2: C1-C2-C3-C4 62°; C5-C6-C7-C8 61°, 0.31
3: C1-C2-C3-C4 -61°; C5-C6-C7-C8 -54°, 0.71
4: C1-C2-C3-C4 -61°; C5-C6-C7-C8 -74°, 0.86
5: C1-C2-C3-C4 173°; C5-C6-C7-C8 -51°, 1.38

**CC[C@H]1C=C[C@H](C(C)=O)C=C1**

1: C1-C2-C3-C4 -63°; C5-C6-C7-C8 -59°, 0.00
2: C1-C2-C3-C4 171°; C5-C6-C7-C8 -46°, 0.31
3: C1-C2-C3-C4 -62°; C5-C6-C7-C8 74°, 1.23
4: C1-C2-C3-C4 173°; C5-C6-C7-C8 73°, 1.66